**Computed tautomers (isolated molecules, 298.15 K, ±0.017 eV)**

tautomer A: tautomer B; ΔH (A to B) (eV); ΔG (A to B) (eV); B at equilibrium (%)
- C=C(O)N1CCC(Cl)C1: CC(=O)N1CCC(Cl)C1; -1.051; -1.064; >99
- C=CC(O)=CCOC: C=CC(=O)CCOC; -0.251; -0.299; >99